**Calculated effects of one substituent (gas phase, 298.15 K, machine-learned potential, ±3 kJ/mol)**

**Bond dissociation enthalpy**

substituent: molecule; product; bond dissociation enthalpy (kJ/mol)
- tert-butyl: CC(=O)c1cccc(S(=O)(=O)NCC(C)(C)C)c1; CC(=O)c1cccc(S(=O)(=O)[N]CC(C)(C)C)c1 + [H]; 423
- ethyl: CCCNS(=O)(=O)c1cccc(C(C)=O)c1; CCC[N]S(=O)(=O)c1cccc(C(C)=O)c1 + [H]; 430
- methylthio: CSCNS(=O)(=O)c1cccc(C(C)=O)c1; CSC[N]S(=O)(=O)c1cccc(C(C)=O)c1 + [H]; 430
- methoxy: COCNS(=O)(=O)c1cccc(C(C)=O)c1; COC[N]S(=O)(=O)c1cccc(C(C)=O)c1 + [H]; 431
- carbamoyl: CC(=O)c1cccc(S(=O)(=O)NCC(N)=O)c1; CC(=O)c1cccc(S(=O)(=O)[N]CC(N)=O)c1 + [H]; 432
- cyano: CC(=O)c1cccc(S(=O)(=O)NCC#N)c1; CC(=O)c1cccc(S(=O)(=O)[N]CC#N)c1 + [H]; 436
- carboxy: CC(=O)c1cccc(S(=O)(=O)NCC(=O)O)c1; CC(=O)c1cccc(S(=O)(=O)[N]CC(=O)O)c1 + [H]; 439
- chloro: CC(=O)c1cccc(S(=O)(=O)NCCl)c1; CC(=O)c1cccc(S(=O)(=O)[N]CCl)c1 + [H]; 441
- acetamido: CC(=O)NCNS(=O)(=O)c1cccc(C(C)=O)c1; CC(=O)NC[N]S(=O)(=O)c1cccc(C(C)=O)c1 + [H]; 442
- bromo: CC(=O)c1cccc(S(=O)(=O)NCBr)c1; CC(=O)c1cccc(S(=O)(=O)[N]CBr)c1 + [H]; 443
- hydroxy: CC(=O)c1cccc(S(=O)(=O)NCO)c1; CC(=O)c1cccc(S(=O)(=O)[N]CO)c1 + [H]; 444
- nitro: CC(=O)c1cccc(S(=O)(=O)NC[N+](=O)[O-])c1; CC(=O)c1cccc(S(=O)(=O)[N]C[N+](=O)[O-])c1 + [H]; 451

substituent: molecule; product; bond dissociation enthalpy (kJ/mol)
- carbamoyl: NC(=O)c1cscc1C(N)=O; NC(=O)c1[c]scc1C(N)=O + [H]; 487
- acetoxy: CC(=O)Oc1cscc1C(N)=O; CC(=O)Oc1[c]scc1C(N)=O + [H]; 492
- H: NC(=O)c1ccsc1; NC(=O)c1c[c]sc1 + [H]; 493
- formyl: NC(=O)c1cscc1C=O; NC(=O)c1cs[c]c1C=O + [H]; 493
- benzyl: NC(=O)c1cscc1Cc1ccccc1; NC(=O)c1cs[c]c1Cc1ccccc1 + [H]; 493
- methyl: Cc1cscc1C(N)=O; Cc1[c]scc1C(N)=O + [H]; 494
- carboxy: NC(=O)c1cscc1C(=O)O; NC(=O)c1cs[c]c1C(=O)O + [H]; 494
- ethynyl: C#Cc1cscc1C(N)=O; C#Cc1[c]scc1C(N)=O + [H]; 496
- mercapto: NC(=O)c1cscc1S; NC(=O)c1cs[c]c1S + [H]; 497
- methylsulfonyl: CS(=O)(=O)c1cscc1C(N)=O; CS(=O)(=O)c1[c]scc1C(N)=O + [H]; 502
- fluoro: NC(=O)c1cscc1F; NC(=O)c1cs[c]c1F + [H]; 503
- hydroxy: NC(=O)c1cscc1O; NC(=O)c1cs[c]c1O + [H]; 503

**Loss of hydrogen from the alcohol**

substituent: molecule; product; reaction enthalpy (kJ/mol)
- dimethylphosphoryl: CP(C)(=O)CC(O)CC(=O)O; CP(C)(=O)CC(=O)CC(=O)O + [H][H]; 68
- tert-butyl: CC(C)(C)CC(O)CC(=O)O; CC(C)(C)CC(=O)CC(=O)O + [H][H]; 71
- methylthio: CSCC(O)CC(=O)O; CSCC(=O)CC(=O)O + [H][H]; 74
- H: CC(O)CC(=O)O; CC(=O)CC(=O)O + [H][H]; 75
- mercapto: O=C(O)CC(O)CS; O=C(O)CC(=O)CS + [H][H]; 76
- methoxy: COCC(O)CC(=O)O; COCC(=O)CC(=O)O + [H][H]; 80
- methoxycarbonyl: COC(=O)CC(O)CC(=O)O; COC(=O)CC(=O)CC(=O)O + [H][H]; 81
- carboxy: O=C(O)CC(O)CC(=O)O; O=C(O)CC(=O)CC(=O)O + [H][H]; 82
- ethynyl: C#CCC(O)CC(=O)O; C#CCC(=O)CC(=O)O + [H][H]; 82
- trifluoromethyl: O=C(O)CC(O)CC(F)(F)F; O=C(O)CC(=O)CC(F)(F)F + [H][H]; 83
- cyano: N#CCC(O)CC(=O)O; N#CCC(=O)CC(=O)O + [H][H]; 86
- nitro: O=C(O)CC(O)C[N+](=O)[O-]; O=C(O)CC(=O)C[N+](=O)[O-] + [H][H]; 90